Conformers of CC(=O)N/C=C/[N+](=O)[O-], computed (isolated molecules, atoms numbered as in the SMILES, hydrogens last, from a machine-learned potential, ±0.4 kJ/mol):

| conformer | shape | energy above the lowest (kJ/mol) |
| --- | --- | --- |
| 1 | C1-C2-N4-C5 177°; C2-N4-C5-C6 0°; C5-C6-N7-O8 0° | 0.00 |
| 2 | C1-C2-N4-C5 -178°; C2-N4-C5-C6 -180°; C5-C6-N7-O8 0° | 0.51 |
| 3 | C1-C2-N4-C5 0°; C2-N4-C5-C6 180°; C5-C6-N7-O8 -180° | 2.35 |
| 4 | C1-C2-N4-C5 0°; C2-N4-C5-C6 -1°; C5-C6-N7-O8 0° | 13.88 |